Geometry (computed, gas phase, Å, at the energy minimum):

28
C11H13ClO2S
C -0.123 -1.694 -0.279
H -4.252 -1.031 -2.331
O 3.227 1.274 0.206
S 2.343 1.151 1.330
O 1.926 2.321 2.046
H 2.379 -0.162 3.292
C 0.075 1.266 -0.091
H 1.847 -1.631 0.542
C -2.171 1.377 -1.183
H 3.942 0.592 2.889
H -2.407 -2.446 -1.515
C -2.347 -1.372 -1.416
Cl 0.237 -3.070 -1.381
C -3.381 -0.576 -1.881
H -0.247 2.130 0.489
H -2.099 2.452 -1.083
C -1.209 -0.805 -0.836
C 3.086 0.049 2.495
H 1.661 -0.688 -0.934
H 3.416 -0.856 1.996
C -1.121 0.585 -0.711
H 0.736 1.635 -0.880
C 1.177 -0.961 0.004
C -3.292 0.809 -1.766
H 0.308 0.080 1.702
H -4.093 1.439 -2.124
H -0.482 -2.173 0.632
C 0.865 0.305 0.788
SMILES: CS(=O)(=O)[C@H]1Cc2ccccc2[C@@H](Cl)C1

23
C9H10O3S
H -2.822 0.290 3.359
C -0.729 -0.126 3.158
C 0.388 -0.138 2.323
C -2.130 0.714 1.371
S 0.608 -0.797 -2.208
H 2.579 -1.523 -1.156
H -0.625 -0.452 4.183
C 0.596 0.675 -1.164
C -0.860 1.104 -0.905
H 1.203 1.422 -1.671
H 1.357 -0.464 2.670
H -0.976 2.176 -1.053
H 2.353 -2.183 -2.805
C 2.299 -1.295 -2.180
C -1.972 0.293 2.692
O -0.175 -1.809 -1.564
O 0.270 -0.355 -3.531
O 1.202 0.352 0.083
C 0.198 0.285 1.023
H -1.552 0.591 -1.572
H -3.097 1.035 1.010
H 2.911 -0.500 -2.597
C -1.027 0.706 0.535
SMILES: CS(=O)(=O)[C@H]1Cc2ccccc2O1

36
C11H13N3O6S3
H 1.644 0.002 -2.192
C 0.866 0.509 -1.615
C 0.046 2.835 -1.002
C -1.374 -3.599 2.993
H 0.006 -4.997 2.006
O 0.778 -4.289 -0.723
H -0.045 3.198 1.127
H -1.660 0.211 -0.540
O -1.872 -2.403 2.635
C 0.653 2.780 0.401
O -2.300 3.656 -0.305
O 2.131 2.561 -1.984
S 1.453 0.817 2.301
N 1.723 -0.738 1.842
H 0.067 3.867 -1.358
C -0.539 -4.073 2.040
H 2.320 -2.694 0.469
C 1.033 1.376 0.745
S 0.329 -2.970 -0.443
O -2.097 2.304 -2.385
H -0.069 0.032 -1.905
H 0.371 2.088 -2.982
H 2.664 2.117 -2.648
H 1.545 3.407 0.406
C 1.509 -0.836 0.548
C -2.086 1.097 -0.082
H -1.711 -3.979 3.940
C 0.829 1.982 -1.998
C 1.124 0.340 -0.149
N 1.682 -2.108 -0.059
O -0.432 -2.202 -1.362
N -1.364 -2.053 1.399
C -0.583 -3.048 1.062
H -1.742 1.218 0.941
H -3.173 1.040 -0.102
S -1.728 2.551 -1.020
SMILES: CS(=O)(=O)[C@H]1Cc2snc(NS(=O)(=O)c3ccon3)c2C[C@@H]1O

36
C10H18N2O5S
C -0.774 -1.835 -0.652
H 2.199 2.489 1.512
O -2.578 0.142 1.044
H -2.427 -0.566 -2.301
H 1.465 -3.018 -1.083
H 0.573 -0.749 -1.894
H -0.022 -3.293 0.719
H -2.599 2.160 -2.822
C -0.411 0.793 -0.762
C 2.784 1.745 2.048
H 0.474 1.315 -1.139
H -1.714 -1.704 -0.117
H 3.535 1.287 1.412
H -0.936 -2.655 -1.361
C 0.903 -0.126 1.185
C -1.390 -0.482 -2.651
C 0.288 -2.322 0.327
N 0.453 -1.476 1.481
N -1.545 1.627 -1.136
S 1.712 0.493 2.680
H 3.246 2.197 2.923
H -2.399 1.202 -0.803
C -0.262 0.775 0.758
H -0.886 2.652 -2.826
C -1.584 1.861 -2.552
H -1.216 -1.281 -3.369
H 1.697 -0.105 0.427
O -1.183 0.732 -3.339
O 0.746 1.125 3.531
O 2.521 -0.578 3.189
C -0.423 -0.596 -1.473
H 1.122 -1.915 2.105
O 1.563 -2.460 -0.308
H -0.057 1.807 1.065
C -1.504 0.385 1.545
H -1.370 0.375 2.634
SMILES: CS(=O)(=O)[C@H]1N[C@H](O)C[C@H]2COCN[C@H]2[C@H]1C=O

36
C10H18N2O5S
C 0.427 -1.785 -1.044
O 1.952 -2.803 0.501
H 0.631 -0.200 -2.488
H 1.182 -3.348 0.685
O 2.714 1.611 -1.209
O 1.759 0.659 3.557
C -0.547 0.631 -0.882
N -1.666 0.276 -0.014
C 1.280 0.640 1.012
H -1.184 -1.839 -3.158
H 2.387 -1.089 -0.428
O 1.219 2.818 2.439
C 1.502 -1.570 0.001
C -2.759 -0.224 -0.809
H -1.697 -0.140 -3.189
C 0.562 1.375 -0.121
C -1.371 -0.963 -2.540
S 0.989 1.413 2.608
C -0.717 1.168 2.980
H -1.331 1.577 2.183
H -1.351 -0.440 0.633
H 0.826 -2.468 -1.796
H 2.359 0.825 0.901
H -0.948 1.380 -1.579
H 1.481 -1.113 1.948
N 0.979 -0.778 1.130
C 1.543 1.890 -1.158
H -0.404 -2.295 -0.549
O -2.418 -1.315 -1.651
H -3.130 0.601 -1.428
C -0.114 -0.551 -1.766
H -3.553 -0.581 -0.161
H -0.899 0.106 3.109
H 1.090 2.554 -1.916
H 0.089 2.275 0.285
H -0.878 1.703 3.914
SMILES: CS(=O)(=O)[C@H]1N[C@@H](O)C[C@H]2COCN[C@H]2[C@@H]1C=O

37
C10H17F3N2O4S
C -0.781 0.703 0.125
H -0.529 -0.114 1.969
H 3.456 -2.007 0.083
C 1.437 -1.033 0.369
H -1.187 1.557 0.665
S -2.009 0.405 -1.180
C 1.110 2.239 0.129
H 0.877 3.628 -1.481
H 1.844 -0.491 1.228
O -2.199 1.654 -1.870
H 1.057 4.385 0.111
C 2.714 -0.232 -1.143
O -0.804 3.694 -0.275
F -1.981 -3.059 1.786
H 2.181 2.177 -0.064
H 0.969 2.213 1.217
C 0.595 3.557 -0.428
H -0.340 -2.142 -0.102
C 1.225 -0.074 -0.802
O -1.636 -0.767 -1.925
F -0.446 -4.324 0.990
O 0.146 -2.386 1.904
H -3.339 -0.859 0.297
N 0.448 1.119 -0.534
C -0.706 -3.424 1.943
H 3.354 0.416 -0.545
H 0.681 -0.631 -1.568
N -0.777 -0.434 1.041
C 0.091 -1.578 0.725
H 2.241 -2.384 -1.162
H -3.737 0.892 0.343
H -1.233 3.190 -0.980
C 2.593 -1.632 -0.457
C -3.487 0.043 -0.288
H -4.251 -0.100 -1.049
F -0.581 -4.014 3.117
H 3.004 -0.181 -2.189
SMILES: CS(=O)(=O)[C@H]1N[C@H](OC(F)(F)F)[C@H]2CC[C@@H]2N1CCO